Geometry and vibrations of CC(=O)CC(=O)C[C@@H](O)P(C)C, C8H15O3P, computed (gas phase, Å, at the energy minimum):

27
CC(=O)CC(=O)C[C@@H](O)P(C)C
C -0.68 3.07 0.92
H 0.07 -3.48 0.43
C 1.51 -1.94 -0.10
H 0.11 -2.99 -1.31
C 2.09 -1.93 1.28
C 1.06 1.90 -0.94
O 2.03 -1.38 -1.04
H 1.34 -1.56 1.98
H -1.69 1.48 -1.26
H -2.54 -0.01 0.95
H 0.10 3.68 1.39
H -0.36 -0.55 -1.74
H 1.50 1.02 -1.40
C 0.17 -2.65 -0.28
C -1.48 0.78 -0.44
H 2.97 -1.31 1.31
H -1.49 2.94 1.63
P 0.01 1.43 0.49
O -1.56 -1.70 1.05
H 2.33 -2.95 1.57
H -2.08 -0.93 -1.61
C -0.93 -1.65 0.01
C -1.20 -0.60 -1.05
H -1.05 3.59 0.04
O -2.62 0.77 0.38
H 0.50 2.47 -1.68
H 1.88 2.52 -0.58

Harmonic vibrations (cm^-1): 39, 44, 69, 87, 100, 122, 136, 172, 182, 202, 219, 225, 275, 292, 325, 357, 392, 466, 496, 531, 578, 613, 655, 692, 704, 734, 809, 834, 846, 878, 899, 924, 936, 973, 1003, 1019, 1049, 1092, 1117, 1176, 1196, 1250, 1270, 1280, 1287, 1317, 1332, 1390, 1401, 1448, 1464, 1464, 1466, 1468, 1475, 1477, 1482, 1486, 1743, 1776, 3021, 3027, 3029, 3037, 3043, 3076, 3101, 3109, 3115, 3115, 3133, 3145, 3151, 3170, 3719
Zero-point energy: 139.7 kcal/mol
Entropy at 298.15 K (vibrations below 60 cm^-1 counted as 60): 512.2 J/(mol K)
Rotational constants (GHz): 1.078, 0.635, 0.498